Bond dissociation enthalpies, computed (isolated molecules, 298.15 K, ±1.8 kJ/mol):

O=CCCBr

bond: radicals formed; bond dissociation enthalpy (kJ/mol)
C-C: [CH]=O + [CH2]CBr; 338.0
C-C: [CH2]C=O + [CH2]Br; 344.6
C-Br: [CH2]CC=O + [Br]; 293.5
C-H: O=[C]CCBr + [H]; 374.7
C-H: O=C[CH]CBr + [H]; 379.7
C-H: O=CC[CH]Br + [H]; 415.4

O=CCCC(F)(F)F

C-C: [CH]=O + [CH2]CC(F)(F)F; 353.0
C-C: [CH2]C=O + [CH2]C(F)(F)F; 361.1
C-C: [CH2]CC=O + F[C](F)F; 423.7
C-F: O=CCC[C](F)F + [F]; 534.8
C-H: O=[C]CCC(F)(F)F + [H]; 377.7
C-H: O=C[CH]CC(F)(F)F + [H]; 387.3
C-H: O=CC[CH]C(F)(F)F + [H]; 429.2

O=CCCCCl

C-C: [CH]=O + [CH2]CCCl; 354.3
C-C: [CH2]C=O + [CH2]CCl; 348.7
C-C: [CH2]CC=O + [CH2]Cl; 373.3
C-Cl: [CH2]CCC=O + [Cl]; 358.6
C-H: O=[C]CCCCl + [H]; 375.7
C-H: O=C[CH]CCCl + [H]; 384.2
C-H: O=CC[CH]CCl + [H]; 415.2
C-H: O=CCC[CH]Cl + [H]; 409.8